**Computed effects of one substituent (isolated molecules, 298.15 K, machine-learned potential, ±0.6 kcal/mol)**

**Bond dissociation enthalpy**

| substituent | molecule | product | bond dissociation enthalpy (kcal/mol) |
| --- | --- | --- | --- |
| benzyl | CC(=O)ON1CCN(Cc2ccccc2)CC1 | CC(=O)ON1[CH]CN(Cc2ccccc2)CC1 + [H] | 96.5 |
| isopropyl | CC(=O)ON1CCN(C(C)C)CC1 | CC(=O)ON1[CH]CN(C(C)C)CC1 + [H] | 96.6 |
| tert-butyl | CC(=O)ON1CCN(C(C)(C)C)CC1 | CC(=O)ON1[CH]CN(C(C)(C)C)CC1 + [H] | 96.4 |
| methoxy | CON1CCN(OC(C)=O)CC1 | CON1C[CH]N(OC(C)=O)CC1 + [H] | 96.1 |
| dimethylamino | CC(=O)ON1CCN(N(C)C)CC1 | CC(=O)ON1[CH]CN(N(C)C)CC1 + [H] | 96.0 |
| methoxycarbonyl | COC(=O)N1CCN(OC(C)=O)CC1 | COC(=O)N1C[CH]N(OC(C)=O)CC1 + [H] | 96.7 |
| acetamido | CC(=O)NN1CCN(OC(C)=O)CC1 | CC(=O)NN1C[CH]N(OC(C)=O)CC1 + [H] | 95.4 |
| acetoxy | CC(=O)ON1CCN(OC(C)=O)CC1 | CC(=O)ON1[CH]CN(OC(C)=O)CC1 + [H] | 94.9 |
| amino | CC(=O)ON1CCN(N)CC1 | CC(=O)ON1[CH]CN(N)CC1 + [H] | 97.1 |
| hydroxymethyl | CC(=O)ON1CCN(CO)CC1 | CC(=O)ON1[CH]CN(CO)CC1 + [H] | 96.4 |
| cyano | CC(=O)ON1CCN(C#N)CC1 | CC(=O)ON1[CH]CN(C#N)CC1 + [H] | 97.6 |
| methylsulfonyl | CC(=O)ON1CCN(S(C)(=O)=O)CC1 | CC(=O)ON1[CH]CN(S(C)(=O)=O)CC1 + [H] | 96.9 |

| substituent | molecule | product | bond dissociation enthalpy (kcal/mol) |
| --- | --- | --- | --- |
| cyclopropyl | O=C(OCCl)c1cccc(C2CC2)c1 | O=C(OCCl)c1[c]c(C2CC2)ccc1 + [H] | 114.4 |
| trifluoromethyl | O=C(OCCl)c1cccc(C(F)(F)F)c1 | O=C(OCCl)c1[c]c(C(F)(F)F)ccc1 + [H] | 115.5 |
| bromo | O=C(OCCl)c1cccc(Br)c1 | O=C(OCCl)c1[c]c(Br)ccc1 + [H] | 116.7 |
| carbamoyl | NC(=O)c1cccc(C(=O)OCCl)c1 | NC(=O)c1[c]c(C(=O)OCCl)ccc1 + [H] | 112.8 |
| acetoxy | CC(=O)Oc1cccc(C(=O)OCCl)c1 | CC(=O)Oc1[c]c(C(=O)OCCl)ccc1 + [H] | 114.7 |
| nitro | O=C(OCCl)c1cccc([N+](=O)[O-])c1 | O=C(OCCl)c1[c]c([N+](=O)[O-])ccc1 + [H] | 116.7 |
| hydroxymethyl | O=C(OCCl)c1cccc(CO)c1 | O=C(OCCl)c1[c]c(CO)ccc1 + [H] | 114.8 |
| methylthio | CSc1cccc(C(=O)OCCl)c1 | CSc1[c]c(C(=O)OCCl)ccc1 + [H] | 113.3 |
| aminomethyl | NCc1cccc(C(=O)OCCl)c1 | NCc1[c]c(C(=O)OCCl)ccc1 + [H] | 113.9 |
| methoxycarbonyl | COC(=O)c1cccc(C(=O)OCCl)c1 | COC(=O)c1[c]c(C(=O)OCCl)ccc1 + [H] | 116.0 |
| amino | Nc1cccc(C(=O)OCCl)c1 | Nc1[c]c(C(=O)OCCl)ccc1 + [H] | 115.4 |
| tert-butyl | CC(C)(C)c1cccc(C(=O)OCCl)c1 | CC(C)(C)c1[c]c(C(=O)OCCl)ccc1 + [H] | 112.4 |

**Proton affinity**

| substituent | molecule | product | proton affinity (kcal/mol) |
| --- | --- | --- | --- |
| methoxy | C=CCNS(=O)(=O)COC | C=CCNS(=O)(=[OH+])COC | 194.8 |
| vinyl | C=CCNS(=O)(=O)CC=C | C=CCNS(=O)(=[OH+])CC=C | 198.4 |
| methylthio | C=CCNS(=O)(=O)CSC | C=CCNS(=O)(=[OH+])CSC | 197.9 |
| formyl | C=CCNS(=O)(=O)CC=O | C=CCNS(=O)(=[OH+])CC=O | 195.9 |
| H | C=CCNS(C)(=O)=O | C=CCNS(C)(=O)=[OH+] | 195.8 |
| phenyl | C=CCNS(=O)(=O)Cc1ccccc1 | C=CCNS(=O)(=[OH+])Cc1ccccc1 | 198.5 |
| benzyl | C=CCNS(=O)(=O)CCc1ccccc1 | C=CCNS(=O)(=[OH+])CCc1ccccc1 | 201.2 |
| hydroxymethyl | C=CCNS(=O)(=O)CCO | C=CCNS(=O)(=[OH+])CCO | 203.5 |
| isopropyl | C=CCNS(=O)(=O)CC(C)C | C=CCNS(=O)(=[OH+])CC(C)C | 199.5 |
| hydroxy | C=CCNS(=O)(=O)CO | C=CCNS(=O)(=[OH+])CO | 192.2 |
| acetoxy | C=CCNS(=O)(=O)COC(C)=O | C=CCNS(=O)(=[OH+])COC(C)=O | 200.8 |
| chloro | C=CCNS(=O)(=O)CCl | C=CCNS(=O)(=[OH+])CCl | 190.3 |